**Vibrations, computed (gas phase, harmonic)**

c1cc(SC[C@H]2CO[C@@H]3OCC[C@@H]3C2)cnn1, C12H16N2O2S:

Vibrational wavenumbers, cm⁻¹: 18, 30, 48, 63, 88, 136, 168, 178, 218, 255, 294, 310, 358, 380, 391, 421, 429, 463, 480, 534, 647, 668, 676, 739, 748, 756, 776, 812, 844, 850, 875, 907, 924, 938, 940, 968, 986, 995, 1005, 1037, 1050, 1062, 1088, 1106, 1121, 1122, 1139, 1148, 1154, 1180, 1192, 1200, 1232, 1243, 1259, 1270, 1298, 1306, 1320, 1327, 1339, 1348, 1361, 1372, 1376, 1383, 1404, 1416, 1424, 1472, 1473, 1493, 1501, 1507, 1536, 1579, 1595, 2960, 3009, 3035, 3041, 3052, 3058, 3065, 3078, 3083, 3088, 3094, 3108, 3132, 3176, 3187, 3211
Zero-point energy: 718.5 kJ/mol
Entropy at 298.15 K (vibrations below 60 cm^-1 counted as 60): 516.4 J/(mol K)
Rotational constants (GHz): 0.828, 0.216, 0.199

c1cc(SC[C@H]2CS2)c2c(n1)CC2, C10H11NS2:

Vibrational wavenumbers, cm⁻¹: 30, 42, 78, 144, 161, 190, 215, 223, 232, 346, 393, 413, 476, 502, 527, 597, 641, 676, 699, 732, 748, 782, 834, 840, 866, 904, 917, 928, 974, 980, 1023, 1043, 1064, 1071, 1092, 1116, 1154, 1190, 1194, 1196, 1210, 1222, 1230, 1269, 1276, 1357, 1396, 1397, 1466, 1467, 1488, 1491, 1493, 1597, 1628, 3062, 3077, 3078, 3113, 3133, 3135, 3137, 3165, 3177, 3194, 3230
Zero-point energy: 494.8 kJ/mol
Entropy at 298.15 K (vibrations below 60 cm^-1 counted as 60): 458.1 J/(mol K)
Rotational constants (GHz): 1.098, 0.396, 0.328

c1cc(SCc2nnn[nH]2)ncn1, C6H6N6S:

Vibrational wavenumbers, cm⁻¹: 38, 70, 86, 134, 155, 179, 286, 322, 371, 405, 440, 514, 640, 681, 693, 745, 760, 773, 777, 779, 842, 874, 981, 1001, 1002, 1021, 1062, 1083, 1096, 1111, 1160, 1183, 1200, 1232, 1262, 1280, 1316, 1354, 1415, 1444, 1478, 1489, 1579, 1587, 1616, 3088, 3153, 3187, 3189, 3213, 3603
Zero-point energy: 352.6 kJ/mol
Entropy at 298.15 K (vibrations below 60 cm^-1 counted as 60): 431.7 J/(mol K)
Rotational constants (GHz): 1.583, 0.448, 0.373

c1cc(Sc2ccnnn2)c2ccnnc2c1, C11H7N5S:

Vibrational wavenumbers, cm⁻¹: 26, 44, 56, 131, 148, 179, 218, 241, 272, 336, 390, 428, 434, 449, 477, 489, 523, 563, 575, 671, 678, 692, 756, 776, 791, 828, 844, 849, 856, 863, 952, 969, 998, 1004, 1006, 1007, 1009, 1044, 1071, 1093, 1115, 1145, 1183, 1191, 1200, 1235, 1290, 1299, 1312, 1397, 1401, 1426, 1473, 1518, 1561, 1578, 1585, 1616, 1650, 3194, 3196, 3197, 3205, 3216, 3218, 3218
Zero-point energy: 438.8 kJ/mol
Entropy at 298.15 K (vibrations below 60 cm^-1 counted as 60): 475.4 J/(mol K)
Rotational constants (GHz): 0.799, 0.303, 0.264

c1cc(Sc2cnccn2)ncn1, C8H6N4S:

Vibrational wavenumbers, cm⁻¹: 26, 38, 77, 163, 192, 260, 291, 368, 405, 436, 461, 507, 528, 623, 676, 747, 762, 771, 780, 838, 859, 952, 981, 992, 999, 1019, 1028, 1067, 1093, 1153, 1168, 1181, 1196, 1201, 1219, 1309, 1320, 1413, 1419, 1486, 1490, 1564, 1583, 1607, 1611, 3183, 3183, 3193, 3200, 3204, 3209
Zero-point energy: 353.1 kJ/mol
Entropy at 298.15 K (vibrations below 60 cm^-1 counted as 60): 425.7 J/(mol K)
Rotational constants (GHz): 1.836, 0.436, 0.379

c1cc(Sc2ncc[nH]2)ncn1, C7H6N4S:

Vibrational wavenumbers, cm⁻¹: 29, 63, 139, 165, 223, 250, 303, 369, 482, 508, 524, 614, 686, 686, 734, 750, 755, 776, 839, 872, 925, 968, 979, 1003, 1018, 1093, 1098, 1121, 1159, 1177, 1201, 1232, 1260, 1318, 1371, 1415, 1467, 1473, 1491, 1546, 1578, 1618, 3187, 3191, 3211, 3266, 3290, 3533
Zero-point energy: 340.7 kJ/mol
Entropy at 298.15 K (vibrations below 60 cm^-1 counted as 60): 409.8 J/(mol K)
Rotational constants (GHz): 2.413, 0.505, 0.417